Enthalpies of homolysis (computed, gas phase, 298.15 K, some bonds left out, ±1.9 kJ/mol)

CSC(C)(C)CC=O

{"bond": "C-S", "radicals_formed": "[CH3] + CC(C)([S])CC=O", "enthalpy_of_homolysis_kj_per_mol": 311}
{"bond": "C-S", "radicals_formed": "C[S] + C[C](C)CC=O", "enthalpy_of_homolysis_kj_per_mol": 291}
{"bond": "C-C", "radicals_formed": "CS[C](C)CC=O + [CH3]", "enthalpy_of_homolysis_kj_per_mol": 341}
{"bond": "C-C", "radicals_formed": "CS[C](C)C + [CH2]C=O", "enthalpy_of_homolysis_kj_per_mol": 313}
{"bond": "C-C", "radicals_formed": "[CH2]C(C)(C)SC + [CH]=O", "enthalpy_of_homolysis_kj_per_mol": 342}
{"bond": "C-H", "radicals_formed": "[CH2]SC(C)(C)CC=O + [H]", "enthalpy_of_homolysis_kj_per_mol": 393}
{"bond": "C-H", "radicals_formed": "[CH2]C(C)(CC=O)SC + [H]", "enthalpy_of_homolysis_kj_per_mol": 421}
{"bond": "C-H", "radicals_formed": "CSC(C)(C)[CH]C=O + [H]", "enthalpy_of_homolysis_kj_per_mol": 386}
{"bond": "C-H", "radicals_formed": "CSC(C)(C)C[C]=O + [H]", "enthalpy_of_homolysis_kj_per_mol": 373}

O=C(O)CC(=O)OBr

{"bond": "C-O", "radicals_formed": "O=[C]CC(=O)OBr + [OH]", "enthalpy_of_homolysis_kj_per_mol": 457}
{"bond": "C-C", "radicals_formed": "O=[C]O + [CH2]C(=O)OBr", "enthalpy_of_homolysis_kj_per_mol": 359}
{"bond": "C-O", "radicals_formed": "O=[C]CC(=O)O + [O]Br", "enthalpy_of_homolysis_kj_per_mol": 368}
{"bond": "Br-O", "radicals_formed": "[O]C(=O)CC(=O)O + [Br]", "enthalpy_of_homolysis_kj_per_mol": 183}
{"bond": "O-H", "radicals_formed": "[O]C(=O)CC(=O)OBr + [H]", "enthalpy_of_homolysis_kj_per_mol": 465}
{"bond": "C-H", "radicals_formed": "O=C(O)[CH]C(=O)OBr + [H]", "enthalpy_of_homolysis_kj_per_mol": 392}

CC(CBr)C1CC1

{"bond": "C-C", "radicals_formed": "[CH3] + BrC[CH]C1CC1", "enthalpy_of_homolysis_kj_per_mol": 350}
{"bond": "C-C", "radicals_formed": "C[CH]C1CC1 + [CH2]Br", "enthalpy_of_homolysis_kj_per_mol": 366}
{"bond": "C-Br", "radicals_formed": "[CH2]C(C)C1CC1 + [Br]", "enthalpy_of_homolysis_kj_per_mol": 301}
{"bond": "C-C", "radicals_formed": "C[CH]CBr + [CH]1CC1", "enthalpy_of_homolysis_kj_per_mol": 395}
{"bond": "C-H", "radicals_formed": "[CH2]C(CBr)C1CC1 + [H]", "enthalpy_of_homolysis_kj_per_mol": 427}
{"bond": "C-H", "radicals_formed": "C[C](CBr)C1CC1 + [H]", "enthalpy_of_homolysis_kj_per_mol": 382}
{"bond": "C-H", "radicals_formed": "CC([CH]Br)C1CC1 + [H]", "enthalpy_of_homolysis_kj_per_mol": 415}
{"bond": "C-H", "radicals_formed": "CC(CBr)[C]1CC1 + [H]", "enthalpy_of_homolysis_kj_per_mol": 446}
{"bond": "C-H", "radicals_formed": "CC(CBr)C1[CH]C1 + [H]", "enthalpy_of_homolysis_kj_per_mol": 456}